Conformers (computed, isolated molecules, atoms numbered as in the SMILES, hydrogens last, ±0.4 kJ/mol):

**Cc1ccc([C@H]2CC[C@H](CC(=O)O)C2)cc1**

conformer	shape	energy above the lowest (kJ/mol)
1	C4-C5-C6-C7 -64°; C8-C9-C10-C11 175°; C9-C10-C11-O12 -12°; C10-C11-O13-H30 179°	0.0
2	C4-C5-C6-C7 -73°; C8-C9-C10-C11 175°; C9-C10-C11-O12 -15°; C10-C11-O13-H30 178°	0.0
3	C4-C5-C6-C7 -74°; C8-C9-C10-C11 174°; C9-C10-C11-O12 -13°; C10-C11-O13-H30 178°	0.2
4	C4-C5-C6-C7 -66°; C8-C9-C10-C11 68°; C9-C10-C11-O12 17°; C10-C11-O13-H30 -178°	0.3
5	C4-C5-C6-C7 -62°; C8-C9-C10-C11 65°; C9-C10-C11-O12 16°; C10-C11-O13-H30 -178°	0.7

**Cc1ccc([C@H]2CC[C@@H](CC(=O)O)C2)cc1**

conformer	shape	energy above the lowest (kJ/mol)
1	C4-C5-C6-C7 -58°; C8-C9-C10-C11 -175°; C9-C10-C11-O12 16°; C10-C11-O13-H30 -178°	0.0
2	C4-C5-C6-C7 -56°; C8-C9-C10-C11 -68°; C9-C10-C11-O12 -15°; C10-C11-O13-H30 178°	0.0
3	C4-C5-C6-C7 118°; C8-C9-C10-C11 -174°; C9-C10-C11-O12 14°; C10-C11-O13-H30 -178°	0.1
4	C4-C5-C6-C7 -51°; C8-C9-C10-C11 -70°; C9-C10-C11-O12 -11°; C10-C11-O13-H30 178°	0.4
5	C4-C5-C6-C7 -58°; C8-C9-C10-C11 58°; C9-C10-C11-O12 -1°; C10-C11-O13-H30 180°	0.4

**FC(F)(F)[C@H]1CCCC[C@@H](CNc2nccs2)C1**

conformer	shape	energy above the lowest (kJ/mol)
1	F1-C2-C5-C6 171°; C9-C10-C11-N12 -168°; C10-C11-N12-C13 83°; C11-N12-C13-N14 -13°	0.0
2	F1-C2-C5-C6 179°; C9-C10-C11-N12 -64°; C10-C11-N12-C13 -69°; C11-N12-C13-N14 -13°	0.8
3	F1-C2-C5-C6 180°; C9-C10-C11-N12 -173°; C10-C11-N12-C13 67°; C11-N12-C13-N14 -157°	1.7
4	F1-C2-C5-C6 59°; C9-C10-C11-N12 -64°; C10-C11-N12-C13 -68°; C11-N12-C13-N14 159°	3.2
5	F1-C2-C5-C6 -61°; C9-C10-C11-N12 -175°; C10-C11-N12-C13 67°; C11-N12-C13-N14 -158°	3.4